**Isomers (computed, gas phase, 298.15 K, ±0.5 kcal/mol)**

**C8H16O4**

isomer	relative enthalpy (kcal/mol)
CO[C@H](O)C(=O)OCC(C)(C)C	0.0
CO[C@](O)(CCCO)CC(C)=O	7.1
COCC[C@H](COC)OC(C)=O	17.4

**C9H15Cl**

isomer	relative enthalpy (kcal/mol)
CC(C)(C)C1=CCC[C@H]1Cl	0.0
CC[C@H]1CCC=C[C@@H]1CCl	2.2
CC(C)[C@H]1CCC=C1CCl	3.3
CC(C)(C)[C@H]1CCC=C1Cl	3.5
CC(C)(C)C1=C[C@H](CCl)C1	22.4

**C19H24N2O2S**

isomer	relative enthalpy (kcal/mol)
O=C(Nc1nc2ccccc2s1)[C@H]1CCO[C@H]2CCCCCC[C@@H]21	0.0
O=C(Nc1nc2ccccc2s1)[C@H]1CCO[C@H]2CCCCCC[C@H]21	1.6
O=C(Nc1nc2ccccc2s1)[C@H]1CCO[C@@H]2CCCCCC[C@H]21	2.4
O=C(Nc1nc2ccccc2s1)[C@H]1CCO[C@@H]2CCCCCC[C@@H]21	2.6